## Deprotonation enthalpies (computed, gas phase, 298.15 K, from a machine-learned potential, ±0.02 eV)

### COc1cccnc1NC(C)=O

| ion formed | atom | deprotonation enthalpy (eV) |
| --- | --- | --- |
| COc1cccnc1[N-]C(C)=O | N | 15.278 |
| [CH2-]C(=O)Nc1ncccc1OC | C | 16.042 |

### COc1cccnc1OP(=O)(O)O

| ion formed | atom | deprotonation enthalpy (eV) |
| --- | --- | --- |
| COc1cccnc1OP(=O)([O-])O | O | 14.067 |

### COc1ncccc1N

| ion formed | atom | deprotonation enthalpy (eV) |
| --- | --- | --- |
| COc1ncccc1[NH-] | N | 15.781 |

### COc1ncccc1NC(C)=O

| ion formed | atom | deprotonation enthalpy (eV) |
| --- | --- | --- |
| COc1ncccc1[N-]C(C)=O | N | 15.191 |
| [CH2-]C(=O)Nc1cccnc1OC | C | 15.881 |

### COc1ncccc1S(C)(=O)=O

| ion formed | atom | deprotonation enthalpy (eV) |
| --- | --- | --- |
| [CH2-]S(=O)(=O)c1cccnc1OC | C | 15.730 |

### CP(C)(=O)c1ncccc1CN

| ion formed | atom | deprotonation enthalpy (eV) |
| --- | --- | --- |
| CP(C)(=O)c1ncccc1C[NH-] | N | 16.616 |